# Electron affinities of radicals, computed (gas phase, 298.15 K, machine-learned potential, ±0.5 kcal/mol)

{"radical": "Cc1ccccc1[S]", "anion": "Cc1ccccc1[S-]", "electron_affinity_kcal_per_mol": 54.9}
{"radical": "[CH2]S(=O)(=O)c1ccccc1C", "anion": "[CH2-]S(=O)(=O)c1ccccc1C", "electron_affinity_kcal_per_mol": 55.4}
{"radical": "Fc1ccccc1[S]", "anion": "Fc1ccccc1[S-]", "electron_affinity_kcal_per_mol": 57.9}